**Computed bonds broken and formed (isolated molecules, 298.15 K, bond dissociation enthalpies in kJ/mol, ±2 kJ/mol)**

O=Cc1cnccc1Cc1ccccc1 + water, O -> O=Cc1cnccc1O + toluene, Cc1ccccc1; broken C-C in O=Cc1cnccc1Cc1ccccc1 383, O-H in water, O 496; formed C-O in O=Cc1cnccc1O 504, C-H in toluene, Cc1ccccc1 375; ΔH 879 - 879 = 0 kJ/mol

C=CN(C)CN(C)C + hydrogen, [H][H] -> dimethylamine, CNC + C=CN(C)C; broken N-C in C=CN(C)CN(C)C 306, H-H in hydrogen, [H][H] 435; formed N-H in dimethylamine, CNC 393, C-H in C=CN(C)C 380; ΔH 741 - 773 = -32 kJ/mol

CC(=O)NCC(=O)C[SiH3] + hydrogen peroxide, OO -> O=C(O)C[SiH3] + CC(=O)NCO; broken C-C in CC(=O)NCC(=O)C[SiH3] 330, O-O in hydrogen peroxide, OO 210; formed C-O in O=C(O)C[SiH3] 452, C-O in CC(=O)NCO 389; ΔH 540 - 841 = -301 kJ/mol

COC(=O)CC(CN)CCO + chloromethane, CCl -> methyl acetate, COC(C)=O + NCC(CCl)CCO; broken C-C in COC(=O)CC(CN)CCO 386, C-Cl in chloromethane, CCl 350; formed C-C in methyl acetate, COC(C)=O 395, C-Cl in NCC(CCl)CCO 356; ΔH 736 - 751 = -15 kJ/mol

C[Si](C)(C)C=NO + chloromethane, CCl -> C[Si](C)(C)C + ON=CCl; broken Si-C in C[Si](C)(C)C=NO 404, C-Cl in chloromethane, CCl 350; formed Si-C in C[Si](C)(C)C 389, C-Cl in ON=CCl 376; ΔH 754 - 765 = -11 kJ/mol